Relaxed molecules, computed positions (Å). Atoms in no particular order

atom	x (Å)	y (Å)	z (Å)
H1	-2.944	1.567	0.496
H2	-0.011	1.516	2.436
H3	0.487	0.873	-1.718
C4	0.781	0.735	-0.676
H5	0.511	-0.167	2.394
H6	-1.164	0.233	2.803
N7	1.901	-1.190	-1.627
H8	-1.646	2.699	0.125
C9	-1.396	-1.306	-0.060
Si10	-0.769	0.395	0.369
H11	1.903	-0.772	-2.543
C12	1.774	-0.369	-0.540
H13	-2.292	1.651	-1.139
H14	-0.664	-2.072	0.201
H15	-1.605	-1.399	-1.127
O16	2.389	-0.632	0.485
H17	1.244	1.656	-0.318
H18	3.239	-1.962	-0.610
C19	-0.318	0.504	2.169
O20	2.927	-2.135	-1.520
H21	-2.317	-1.524	0.482
C22	-2.027	1.698	-0.082

Bonds of each atom but hydrogen, with their lengths:
C4: H3 1.091, Si10 1.900, C12 1.491, H17 1.091
N7: H11 1.007, C12 1.368, O20 1.399
C9: Si10 1.863, H14 1.091, H15 1.091, H21 1.091
Si10: C4 1.900, C9 1.863, C19 1.859, C22 1.866
C12: C4 1.491, N7 1.368, O16 1.224
O16: C12 1.224
C19: H2 1.091, H5 1.090, H6 1.091, Si10 1.859
O20: N7 1.399, H18 0.977
C22: H1 1.092, H8 1.091, Si10 1.866, H13 1.091

Double bond: C12=O16

SMILES: C[Si](C)(C)CC(=O)NO

Atoms in the order of the SMILES: C9, Si10, C19, C22, C4, C12, O16, N7, O20

atom	x (Å)	y (Å)	z (Å)
H1	1.982	0.051	-2.192
H2	-2.263	0.705	2.753
S3	0.530	-0.986	0.927
H4	2.471	-2.390	1.355
C5	-1.761	1.006	1.846
C6	0.582	-0.110	-0.561
H7	-2.315	1.660	-1.295
C8	-1.671	1.078	-0.647
C9	-2.254	0.709	0.646
C10	-0.456	0.743	-1.111
H11	3.556	-1.630	-0.917
H12	-0.836	1.559	1.916
C13	1.753	-0.386	-1.231
Cl14	-3.774	-0.134	0.517
H15	-0.195	1.131	-2.090
C16	2.054	-1.707	0.633
C17	2.598	-1.297	-0.550

Bonds of each atom but hydrogen, with their lengths:
S3: C6 1.727, C16 1.711
C5: H2 1.079, C9 1.331, H12 1.080
C6: S3 1.727, C10 1.452, C13 1.377
C8: H7 1.083, C9 1.466, C10 1.343
C9: C5 1.331, C8 1.466, Cl14 1.743
C10: C6 1.452, C8 1.343, H15 1.085
C13: H1 1.080, C6 1.377, C17 1.417
Cl14: C9 1.743
C16: S3 1.711, H4 1.078, C17 1.365
C17: H11 1.079, C13 1.417, C16 1.365

Double bonds: C5=C9, C8=C10
Aromatic bonds: S3:C6, S3:C16, C6:C13, C13:C17, C16:C17

C8=C10 Z: C9 and C6 on the same side

SMILES: C=C(Cl)/C=C\c1cccs1

Atoms in the order of the SMILES: C5, C9, Cl14, C8, C10, C6, C13, C17, C16, S3

atom	x (Å)	y (Å)	z (Å)
O1	-0.874	-0.643	-1.336
H2	-0.425	-2.743	-2.671
H3	0.436	-2.229	0.983
O4	0.913	2.924	0.847
C5	-0.750	-0.474	1.313
C6	0.330	0.567	1.008
C7	-0.537	-1.829	0.693
C8	-0.586	-1.701	-0.819
C9	1.181	3.023	-0.541
H10	1.934	3.795	-0.659
H11	0.769	-3.217	-1.439
O12	-1.689	-0.190	2.019
H13	-0.434	2.173	2.155
H14	-1.315	-2.511	1.036
O15	1.445	0.200	0.723
H16	-0.892	-3.765	-1.285
C17	-0.269	-2.934	-1.614
H18	0.279	3.310	-1.086
C19	-0.100	2.011	1.129
H20	-0.978	2.149	0.484
H21	1.561	2.083	-0.942

Bonds of each atom but hydrogen, with their lengths:
O1: C8 1.212
O4: C9 1.417, C19 1.393
C5: C6 1.531, C7 1.505, O12 1.209
C6: C5 1.531, O15 1.208, C19 1.512
C7: H3 1.091, C5 1.505, C8 1.518, H14 1.090
C8: O1 1.212, C7 1.518, C17 1.501
C9: O4 1.417, H10 1.085, H18 1.092, H21 1.090
O12: C5 1.209
O15: C6 1.208
C17: H2 1.085, C8 1.501, H11 1.090, H16 1.089
C19: O4 1.393, C6 1.512, H13 1.091, H20 1.098

Double bonds: O1=C8, C5=O12, C6=O15

SMILES: COCC(=O)C(=O)CC(C)=O

Atoms in the order of the SMILES: C9, O4, C19, C6, O15, C5, O12, C7, C8, C17, O1

atom	x (Å)	y (Å)	z (Å)
H1	-3.291	-0.430	-3.177
C2	0.641	-1.386	-1.696
C3	-0.038	1.211	0.965
C4	1.068	0.828	3.080
C5	-1.205	-0.630	-2.746
F6	-2.250	0.970	-4.153
H7	-0.594	1.882	0.324
C8	-0.001	-0.504	-0.847
H9	0.108	-2.042	-3.768
N10	-1.120	-0.060	-1.501
C11	0.305	1.640	2.239
C12	-0.116	-1.459	-2.892
C13	1.110	-0.853	1.343
H14	2.047	-1.075	3.255
C15	0.352	-0.045	0.493
H16	-2.281	-1.014	-4.518
C17	-2.320	-0.339	-3.665
C18	1.467	-0.426	2.612
H19	1.412	-1.837	1.008
H20	-1.794	0.572	-1.111
N21	1.369	1.231	4.382
H22	1.376	2.228	4.516
H23	2.198	0.806	4.764
H24	-0.008	2.618	2.580
H25	1.569	-1.889	-1.487

Bonds of each atom but hydrogen, with their lengths:
C2: C8 1.382, C12 1.417, H25 1.076
C3: H7 1.082, C11 1.387, C15 1.397
C4: C11 1.396, C18 1.397, N21 1.396
C5: N10 1.372, C12 1.376, C17 1.474
F6: C17 1.399
C8: C2 1.382, N10 1.370, C15 1.460
N10: C5 1.372, C8 1.370, H20 1.003
C11: C3 1.387, C4 1.396, H24 1.082
C12: C2 1.417, C5 1.376, H9 1.076
C13: C15 1.396, C18 1.386, H19 1.082
C15: C3 1.397, C8 1.460, C13 1.396
C17: H1 1.091, C5 1.474, F6 1.399, H16 1.088
C18: C4 1.397, C13 1.386, H14 1.082
N21: C4 1.396, H22 1.006, H23 1.007

Aromatic bonds: C2:C8, C2:C12, C3:C11, C3:C15, C4:C11, C4:C18, C5:N10, C5:C12, C8:N10, C13:C15, C13:C18

SMILES: Nc1ccc(-c2ccc(CF)[nH]2)cc1

Atoms in the order of the SMILES: N21, C4, C11, C3, C15, C8, C2, C12, C5, C17, F6, N10, C13, C18